Computed conformers (isolated molecules, atoms numbered as in the SMILES, hydrogens last, from a machine-learned potential, ±0.004 eV)

**O=C(COC(F)(F)F)c1c(NO)ccc(C(F)(F)F)c1O**

conformer: shape | relative energy (eV)
1: O1-C2-C3-O4 -147°; C2-C3-O4-C5 83°; C3-O4-C5-F6 -173°; O1-C2-C9-C10 37°; C9-C10-N11-O12 -167°; hydrogen bond N11-H···O1 2.04 Å | 0.000
2: O1-C2-C3-O4 141°; C2-C3-O4-C5 170°; C3-O4-C5-F6 178°; O1-C2-C9-C10 -34°; C9-C10-N11-O12 167°; hydrogen bond N11-H···O1 2.02 Å | 0.016
3: O1-C2-C3-O4 -11°; C2-C3-O4-C5 103°; C3-O4-C5-F6 -54°; O1-C2-C9-C10 10°; C9-C10-N11-O12 -163°; hydrogen bond N11-H···O1 1.85 Å | 0.026
4: O1-C2-C3-O4 1°; C2-C3-O4-C5 -97°; C3-O4-C5-F6 172°; O1-C2-C9-C10 2°; C9-C10-N11-O12 160°; hydrogen bond N11-H···O1 1.82 Å | 0.030
5: O1-C2-C3-O4 135°; C2-C3-O4-C5 167°; C3-O4-C5-F6 -67°; O1-C2-C9-C10 157°; C9-C10-N11-O12 169°; hydrogen bond O21-H···O1 1.74 Å | 0.060

**O=C(COC(F)(F)F)c1ccon1**

1: O1-C2-C3-O4 -2°; C2-C3-O4-C5 -96°; C3-O4-C5-F6 173°; O1-C2-C9-C10 0° | 0.000
2: O1-C2-C3-O4 0°; C2-C3-O4-C5 179°; C3-O4-C5-F6 180°; O1-C2-C9-C10 0° | 0.006
3: O1-C2-C3-O4 114°; C2-C3-O4-C5 174°; C3-O4-C5-F6 60°; O1-C2-C9-C10 -12° | 0.073
4: O1-C2-C3-O4 131°; C2-C3-O4-C5 -74°; C3-O4-C5-F6 -60°; O1-C2-C9-C10 -15° | 0.076

17
O=C(COC(F)(F)F)c1ccon1 conformer 1, 0.000 eV
O 1.6062 0.7847 -0.0261
C 0.5129 0.3407 0.2195
C 0.2830 -1.0517 0.7811
O 1.5067 -1.7517 0.9335
C 1.8264 -2.5607 -0.0878
F 3.0407 -3.0259 0.1163
F 1.7922 -1.9398 -1.2694
F 0.9869 -3.6006 -0.1843
C -0.7068 1.1563 -0.0042
C -0.7823 2.4864 -0.4947
C -2.1123 2.7243 -0.5108
O -2.7929 1.6475 -0.0715
N -1.8930 0.6549 0.2479
H -0.4237 -1.5961 0.1552
H -0.1591 -0.9645 1.7713
H 0.0291 3.1277 -0.7815
H -2.7140 3.5685 -0.7945

17
O=C(COC(F)(F)F)c1ccon1 conformer 2, 0.006 eV
O -0.6199 -1.8826 -0.0976
C -0.2738 -0.7293 -0.1518
C 0.2732 0.0390 1.0298
O 0.2918 -0.8370 2.1449
C 0.7699 -0.2899 3.2705
F 0.7283 -1.1993 4.2221
F 0.0569 0.7712 3.6656
F 2.0339 0.1286 3.1381
C -0.3650 0.0337 -1.4219
C -0.8340 -0.4291 -2.6792
C -0.6964 0.6591 -3.4683
O -0.1922 1.6936 -2.7675
N 0.0159 1.2884 -1.4682
H -0.3619 0.9055 1.2195
H 1.2754 0.3977 0.7922
H -1.2025 -1.4070 -2.9233
H -0.8995 0.8574 -4.5050

17
O=C(COC(F)(F)F)c1ccon1 conformer 3, 0.073 eV
O 0.8930 2.0180 1.0704
C 0.5229 0.9303 0.6944
C -0.6457 0.2172 1.3459
O -1.6700 0.1523 0.3480
C -2.7455 -0.5710 0.6960
F -3.3535 -0.0811 1.7822
F -3.5982 -0.5473 -0.3083
F -2.4410 -1.8414 0.9683
C 1.2116 0.2398 -0.4198
C 2.1712 0.7821 -1.3148
C 2.4921 -0.2781 -2.0881
O 1.8035 -1.3704 -1.7034
N 0.9901 -1.0341 -0.6455
H -0.9784 0.8039 2.1983
H -0.3539 -0.7895 1.6458
H 2.5397 1.7893 -1.3529
H 3.1623 -0.4200 -2.9164

17
O=C(COC(F)(F)F)c1ccon1 conformer 4, 0.076 eV
O 1.7457 0.6911 1.1786
C 0.9148 0.5916 0.3058
C 1.3205 0.2878 -1.1292
O 0.5770 -0.7812 -1.7159
C 0.9037 -2.0088 -1.2845
F 2.1841 -2.3110 -1.5141
F 0.7082 -2.1510 0.0337
F 0.1466 -2.8817 -1.9158
C -0.5179 0.8240 0.6007
C -1.1332 0.8888 1.8786
C -2.4169 1.1824 1.5781
O -2.5769 1.2972 0.2451
N -1.3671 1.0648 -0.3705
H 1.1013 1.1505 -1.7531
H 2.3875 0.0782 -1.1414
H -0.6747 0.7390 2.8372
H -3.3025 1.3387 2.1667

**O=C(COC(F)(F)F)c1nncc(C(F)(F)F)c1F**

1: O1-C2-C3-O4 1°; C2-C3-O4-C5 96°; C3-O4-C5-F6 -173°; O1-C2-C9-N10 177°; C12-C13-C14-F15 1° | 0.000
2: O1-C2-C3-O4 0°; C2-C3-O4-C5 180°; C3-O4-C5-F6 180°; O1-C2-C9-N10 -180°; C12-C13-C14-F15 0° | 0.006
3: O1-C2-C3-O4 140°; C2-C3-O4-C5 -76°; C3-O4-C5-F6 59°; O1-C2-C9-N10 140°; C12-C13-C14-F15 0° | 0.023
4: O1-C2-C3-O4 129°; C2-C3-O4-C5 171°; C3-O4-C5-F6 59°; O1-C2-C9-N10 145°; C12-C13-C14-F15 -119° | 0.036

**O=C(CO[C@@H](O)n1nnnc1C#CC(F)(F)F)c1ccnc(Cl)n1**

1: O1-C2-C3-O4 17°; C2-C3-O4-C5 -93°; C3-O4-C5-O6 54°; O4-C5-O6-H28 35°; O4-C5-N7-N8 120°; hydrogen bond O6-H···O1 1.95 Å | 0.000
2: O1-C2-C3-O4 -9°; C2-C3-O4-C5 76°; C3-O4-C5-O6 67°; O4-C5-O6-H28 70°; O4-C5-N7-N8 -94° | 0.029
3: O1-C2-C3-O4 10°; C2-C3-O4-C5 -70°; C3-O4-C5-O6 114°; O4-C5-O6-H28 -54°; O4-C5-N7-N8 111°; hydrogen bond O6-H···O1 2.01 Å | 0.075
4: O1-C2-C3-O4 6°; C2-C3-O4-C5 -76°; C3-O4-C5-O6 160°; O4-C5-O6-H28 -50°; O4-C5-N7-N8 112° | 0.105

**O=C(CO[C@@]12CCCCN[C@H]1C[C@@H]1CCCC[C@@H]1N2)C1CC1**

1: O1-C2-C3-O4 -7°; C2-C3-O4-C5 74°; C3-O4-C5-C6 31°; O1-C2-C20-C21 34°; hydrogen bond N19-H···O1 2.23 Å | 0.000
2: O1-C2-C3-O4 10°; C2-C3-O4-C5 -132°; C3-O4-C5-C6 -58°; O1-C2-C20-C21 33° | 0.013
3: O1-C2-C3-O4 -13°; C2-C3-O4-C5 148°; C3-O4-C5-C6 59°; O1-C2-C20-C21 32° | 0.045
4: O1-C2-C3-O4 139°; C2-C3-O4-C5 -113°; C3-O4-C5-C6 65°; O1-C2-C20-C21 36° | 0.096

**O=C(CO[C@@H]1CCCCCN1)n1nnc(F)n1**

1: O1-C2-C3-O4 -6°; C2-C3-O4-C5 79°; C3-O4-C5-C6 -172°; O1-C2-N12-N13 -3° | 0.000
2: O1-C2-C3-O4 -51°; C2-C3-O4-C5 -77°; C3-O4-C5-C6 -176°; O1-C2-N12-N13 -178° | 0.032
3: O1-C2-C3-O4 58°; C2-C3-O4-C5 73°; C3-O4-C5-C6 72°; O1-C2-N12-N13 -178° | 0.046
4: O1-C2-C3-O4 128°; C2-C3-O4-C5 -59°; C3-O4-C5-C6 -169°; O1-C2-N12-N13 158° | 0.055
5: O1-C2-C3-O4 4°; C2-C3-O4-C5 -72°; C3-O4-C5-C6 -114°; O1-C2-N12-N13 1° | 0.074